Conformers, computed (isolated molecules, atoms numbered as in the SMILES, hydrogens last, ±0.004 eV)

CC(=O)[C@]12CCN[C@H]1COCS2

conformer: shape | ΔE (eV)
1: C1-C2-C4-C5 -43°; C2 on C4 axial; C5 on C4 equatorial; N7 on C8 axial | 0.000
2: C1-C2-C4-C5 -79°; C2 on C4 equatorial; C5 on C4 axial; N7 on C8 equatorial | 0.163
3: C1-C2-C4-C5 -98° | 0.246
4: C1-C2-C4-C5 -85° | 0.301
5: C1-C2-C4-C5 175°; C2 on C4 axial; C5 on C4 axial; N7 on C8 axial | 0.308

CC(=O)[C@]12CCN[C@@H]1COCS2

1: C1-C2-C4-C5 -77°; C2 on C4 axial; C5 on C4 equatorial; N7 on C8 equatorial; hydrogen bond N7-H···O3 2.28 Å | 0.000
2: C1-C2-C4-C5 -41°; C2 on C4 axial; C5 on C4 equatorial; N7 on C8 equatorial | 0.100
3: C1-C2-C4-C5 141°; C2 on C4 axial; C5 on C4 equatorial; N7 on C8 equatorial | 0.256

COc1cc2ccc(C(N)=O)cc2o1

1: C1-O2-C3-C4 0°; C7-C8-C9-N10 19°; C8-C9-N10-H21 171° | 0.000
2: C1-O2-C3-C4 0°; C7-C8-C9-N10 163°; C8-C9-N10-H21 -24° | 0.006
3: C1-O2-C3-C4 179°; C7-C8-C9-N10 16°; C8-C9-N10-H21 171° | 0.051
4: C1-O2-C3-C4 180°; C7-C8-C9-N10 161°; C8-C9-N10-H21 -25° | 0.075